Reaction energies, calculated (gas phase, 298.15 K, machine-learned potential, ±0.8 kcal/mol)

{"reaction": "CN(C)c1cc(C2CC2)cc(F)n1 + ClCl (chlorine) -> CN(C)c1cc(C2CC2)c(Cl)c(F)n1 + Cl (hydrogen chloride)", "type": "chlorination of the aromatic ring", "reaction_enthalpy_kcal_per_mol": -25.2, "delta_g_kcal_per_mol": -24.7}
{"reaction": "CN(C)c1cc(C2CC2)cc(F)n1 + ClCl (chlorine) -> CN(CCl)c1cc(C2CC2)cc(F)n1 + Cl (hydrogen chloride)", "type": "chlorination of a saturated carbon", "reaction_enthalpy_kcal_per_mol": -32.6, "delta_g_kcal_per_mol": -31.2}